**Enthalpies of homolysis (calculated, gas phase, 298.15 K, some bonds left out, ±2 kJ/mol)**

**CP(C)C1CCCCO1**

bond: radicals formed; enthalpy of homolysis (kJ/mol)
C-H: CP(C)C1CC[CH]CO1 + [H]; 419.8
C-H: CP(C)C1[CH]CCCO1 + [H]; 417.4
C-H: CP(C)C1C[CH]CCO1 + [H]; 414.8
C-H: [CH2]P(C)C1CCCCO1 + [H]; 411.6
C-H: CP(C)C1CCC[CH]O1 + [H]; 402.8
C-H: CP(C)[C]1CCCCO1 + [H]; 386.4
C-P: [CH3] + C[P]C1CCCCO1; 315.4
C-P: C[P]C + [CH]1CCCCO1; 288.3

**CP(C)C1CCCN1**

C-H: CP(C)C1C[CH]CN1 + [H]; 409.8
C-H: [CH2]P(C)C1CCCN1 + [H]; 406.8
C-H: CP(C)C1[CH]CCN1 + [H]; 403.2
C-H: CP(C)C1CC[CH]N1 + [H]; 382.5
N-H: CP(C)C1CCC[N]1 + [H]; 377.0
C-H: CP(C)[C]1CCCN1 + [H]; 357.9
C-P: [CH3] + C[P]C1CCCN1; 314.1
C-P: C[P]C + [CH]1CCCN1; 266.8

**CP(C)C1CCCNC1**

C-H: CP(C)C1C[CH]CNC1 + [H]; 416.3
C-H: CP(C)C1[CH]CCNC1 + [H]; 412.9
C-H: [CH2]P(C)C1CCCNC1 + [H]; 406.7
N-H: CP(C)C1CCC[N]C1 + [H]; 394.9
C-H: CP(C)[C]1CCCNC1 + [H]; 394.7
C-H: CP(C)C1CC[CH]NC1 + [H]; 382.9
C-H: CP(C)C1[CH]NCCC1 + [H]; 381.1
C-P: [CH3] + C[P]C1CCCNC1; 310.9
C-P: C[P]C + [CH]1CCCNC1; 300.3

**CP(C)C1CCCOC1**

C-H: CP(C)C1C[CH]COC1 + [H]; 419.6
C-H: CP(C)C1[CH]CCOC1 + [H]; 411.6
C-H: [CH2]P(C)C1CCCOC1 + [H]; 407.5
C-H: CP(C)C1CC[CH]OC1 + [H]; 402.4
C-H: CP(C)C1[CH]OCCC1 + [H]; 398.9
C-H: CP(C)[C]1CCCOC1 + [H]; 398.0
C-P: [CH3] + C[P]C1CCCOC1; 311.0
C-P: C[P]C + [CH]1CCCOC1; 302.8

**CP(C)C1CCCS1**

C-H: CP(C)C1C[CH]CS1 + [H]; 411.8
C-H: [CH2]P(C)C1CCCS1 + [H]; 408.3
C-H: CP(C)C1[CH]CCS1 + [H]; 407.7
C-H: CP(C)C1CC[CH]S1 + [H]; 383.9
C-H: CP(C)[C]1CCCS1 + [H]; 364.6
C-P: [CH3] + C[P]C1CCCS1; 309.4
C-P: C[P]C + [CH]1CCCS1; 271.2

**CP(C)C1CCNCO1**

N-H: CP(C)C1CC[N]CO1 + [H]; 413.6
C-H: [CH2]P(C)C1CCNCO1 + [H]; 412.4
C-H: CP(C)C1CCN[CH]O1 + [H]; 406.1
C-H: CP(C)[C]1CCNCO1 + [H]; 385.6
C-P: [CH3] + C[P]C1CCNCO1; 315.5
C-P: C[P]C + [CH]1CCNCO1; 288.3

**CP(C)C1CCNS1**

C-H: [CH2]P(C)C1CCNS1 + [H]; 409.0
C-H: CP(C)C1[CH]CNS1 + [H]; 403.9
C-H: CP(C)C1C[CH]NS1 + [H]; 398.1
C-H: CP(C)[C]1CCNS1 + [H]; 367.7
N-H: CP(C)C1CC[N]S1 + [H]; 332.6
C-P: [CH3] + C[P]C1CCNS1; 309.6
C-P: C[P]C + [CH]1CCNS1; 274.3

**CP(C)C1CCOC1**

C-H: [CH2]P(C)C1CCOC1 + [H]; 411.1
C-H: CP(C)C1[CH]COC1 + [H]; 408.1
C-H: CP(C)C1C[CH]OC1 + [H]; 391.3
C-H: CP(C)C1[CH]OCC1 + [H]; 389.5
C-H: CP(C)[C]1CCOC1 + [H]; 389.5
C-P: [CH3] + C[P]C1CCOC1; 313.4
C-P: C[P]C + [CH]1CCOC1; 295.2